Calculated positions (Å) and forces (kcal/mol/Å, ±0.2), distorted molecules. Atoms in the order of the SMILES, hydrogens last

**C#CC/C=C\S[C@@H](C=C)c1ccc(C)cc1**

Energy above the relaxed shape: 189.1 kcal/mol

32
positions, forces
C -1.815 -3.225 5.321 -33.9 40.5 -148.5
C -2.063 -2.907 4.077 45.2 -41.8 140.7
C -1.969 -2.803 2.600 -154.9 31.6 43.3
C -0.929 -3.372 1.946 137.0 69.7 -151.5
C -0.261 -2.634 0.820 -5.7 -127.0 92.4
S -0.798 -1.127 0.220 -6.5 -10.4 4.5
C 0.799 -0.430 -0.133 -134.5 -37.9 -283.3
C 1.540 -1.409 -1.280 -79.7 65.5 20.4
C 2.605 -2.072 -1.015 20.2 61.2 176.4
C 0.448 0.894 -0.779 62.5 40.0 -5.9
C 1.057 2.147 -0.144 16.8 -369.6 78.1
C 0.697 3.165 -0.646 -18.8 399.9 -44.6
C 0.037 3.633 -1.731 -64.4 -168.0 -108.9
C -0.180 4.952 -2.379 -113.3 -61.4 45.6
C -0.530 2.321 -2.465 60.5 51.4 46.2
C -0.174 0.992 -2.088 52.0 169.0 138.1
H -1.793 -3.384 6.384 -0.8 1.8 -9.0
H -2.226 -1.819 2.207 16.5 16.1 12.8
H -2.945 -3.231 2.185 16.1 -6.3 16.9
H -0.427 -4.209 2.278 17.1 -41.4 12.5
H 0.665 -3.272 0.443 -46.2 45.3 5.5
H 1.366 -0.399 0.566 153.9 15.0 203.4
H 1.054 -1.467 -2.256 -0.6 3.7 7.4
H 3.105 -1.917 0.108 -30.2 -12.5 -68.4
H 3.144 -2.602 -1.609 68.7 -77.3 -87.8
H 1.621 2.008 0.769 -2.1 4.3 -3.0
H 1.068 4.106 -0.065 -3.5 -25.5 -14.1
H 0.382 5.616 -1.896 61.6 71.6 25.1
H -1.253 5.188 -1.991 33.1 2.3 -21.7
H -0.246 4.916 -3.430 11.8 3.2 -22.8
H -1.087 2.467 -3.335 -19.6 5.2 -32.1
H -0.561 0.196 -2.449 -58.3 -117.9 -67.9

**N[C@@](O)(F)Cc1ccccc1**

Energy above the relaxed shape: 37.7 kcal/mol

21
positions, forces
N -0.851 -0.989 3.133 48.8 34.1 -43.7
C -0.872 -0.500 1.684 84.1 7.5 128.2
O -1.484 -1.420 1.026 -44.0 -59.6 -9.9
F -1.547 0.678 1.694 -10.7 24.5 -18.3
C 0.631 -0.280 1.252 -52.2 -3.5 -31.4
C 0.580 0.150 -0.209 21.0 -108.1 26.0
C 0.387 1.398 -0.599 -11.3 94.6 100.6
C 0.418 1.756 -1.862 -20.1 40.1 -115.0
C 0.487 0.742 -2.862 0.0 109.1 -58.6
C 0.655 -0.533 -2.488 0.9 12.4 -58.7
C 0.711 -0.833 -1.215 7.1 -54.9 106.1
H -1.796 -1.165 3.364 -23.0 1.8 14.7
H -0.415 -0.225 3.704 -24.0 -25.1 -14.3
H -1.549 -1.154 0.140 -4.3 7.9 -48.4
H 1.021 0.531 1.811 13.3 11.5 19.2
H 1.137 -1.240 1.412 -1.1 12.1 -1.6
H 0.225 2.226 0.185 8.9 -33.1 -26.0
H 0.278 2.856 -2.107 6.0 -38.6 -0.1
H 0.482 1.083 -3.994 0.3 -20.9 57.5
H 0.850 -1.220 -3.231 1.5 -38.3 -29.9
H 0.863 -1.911 -0.959 -1.1 26.4 3.7